## Calculated tautomers (gas phase, 298.15 K, ±2 kJ/mol)

tautomer A: tautomer B | ΔH (A to B) (kJ/mol) | ΔG (A to B) (kJ/mol)
- ONc1n[nH]nc1Cl: ONc1[nH]nnc1Cl | 18 | 18
- ON=c1[nH][nH]nc1Cl: ONc1[nH]nnc1Cl | -44 | -46
- ONc1nn[nH]c1Cl: ONc1[nH]nnc1Cl | -3 | -3
- O=NC1=C(Cl)NNN1: ONc1[nH]nnc1Cl | -188 | -189
- OC=C1CN1Cc1ccccc1: O=CC1CN1Cc1ccccc1 | -75 | -75
- C=C(O)C=C(C)COC=CC: C=C(COC=CC)CC(C)=O | -42 | -42
- C=C(C=C(C)O)COC=CC: C=C(COC=CC)CC(C)=O | -34 | -34
- CC=COCC(C)=CC(C)=O: C=C(COC=CC)CC(C)=O | 12 | 11
- C=C(O)CC(=C)COC=CC: C=C(COC=CC)CC(C)=O | -46 | -50
- C=C(O)c1ccc(C(=O)OC)cn1: COC(=O)c1ccc(C(C)=O)nc1 | -32 | -36
- C=C(O)c1cccc(C(O)=NCS(C)(=O)=O)c1: CC(=O)c1cccc(C(=O)NCS(C)(=O)=O)c1 | -93 | -97
- CC(=O)c1cccc(C(O)=NCS(C)(=O)=O)c1: CC(=O)c1cccc(C(=O)NCS(C)(=O)=O)c1 | -42 | -44
- C=C(O)c1cccc(C(=O)NCS(C)(=O)=O)c1: CC(=O)c1cccc(C(=O)NCS(C)(=O)=O)c1 | -49 | -50
- C=C(O)NCN=C(O)CCO: CC(=O)NCNC(=O)CCO | -172 | -177
- CC(O)=NCN=C(O)CCO: CC(=O)NCNC(=O)CCO | -109 | -113
- C=C(O)NCNC(O)=CCO: CC(=O)NCNC(=O)CCO | -222 | -227
- CC(O)=NCNC(O)=CCO: CC(=O)NCNC(=O)CCO | -167 | -170
- C#CCC(C#C)=NO: C#CCC(C#C)N=O | 74 | 72
- COC(=O)C=CC=C(O)O: COC(=O)CC=CC(=O)O | -74 | -74
- COC(=O)C=CCC(=O)O: COC(=O)CC=CC(=O)O | -1 | 0
- COC(O)=CC=CC(=O)O: COC(=O)CC=CC(=O)O | -70 | -72
- CS(=O)(=O)CN=C(O)CN: CS(=O)(=O)CNC(=O)CN | -56 | -57
- CS(=O)(=O)CNC(O)C=N: CS(=O)(=O)CNC(=O)CN | -97 | -101
- CS(=O)(=O)CNC(O)=CN: CS(=O)(=O)CNC(=O)CN | -98 | -102
- CSC(Cc1ccc(Cl)cc1)=C(O)O: CSC(Cc1ccc(Cl)cc1)C(=O)O | -75 | -76
- CCc1cnc(=N)[nH]c1: CCc1cnc(N)nc1 | -73 | -72